Geometry, computed (isolated molecules, Å, at the energy minimum)

23
C8H11NO2S
C 0.899 -0.882 -0.731
H -1.684 -1.603 -1.248
C -1.997 2.873 1.111
H 1.581 -3.539 -1.298
S 1.266 0.552 0.352
O 2.895 -2.283 -0.195
H 0.454 -2.350 0.833
H 0.182 3.012 1.531
H -1.416 4.599 2.100
C 0.019 -1.859 -0.028
C -1.239 -2.100 -0.396
C 2.237 -1.445 -1.141
C 2.423 -2.868 -1.413
H 0.405 -0.492 -1.623
H -1.138 0.684 0.039
C -0.591 2.408 1.072
H -3.108 4.446 1.774
H -1.858 -2.796 0.151
C -0.316 1.247 0.468
N -2.185 4.057 1.759
H 3.200 -3.177 -2.100
O -2.923 2.254 0.617
H 2.895 -0.737 -1.634
SMILES: C=C[C@@H](S/C=C/C(N)=O)[C@@H]1CO1

23
C8H11NO2S
H -1.079 2.461 -1.774
H -4.283 1.526 -3.144
H 3.224 -0.758 1.544
H 0.697 0.678 1.887
C 3.123 -0.879 0.474
C -1.415 1.471 -1.493
C 0.591 -0.911 3.250
H 0.618 -0.277 4.125
H -3.018 2.696 -3.083
H 0.521 -1.979 3.410
N -3.442 1.867 -2.716
C -0.613 0.712 -0.728
O -3.148 -0.118 -1.668
S -0.966 -0.895 -0.176
H 3.995 -1.235 -0.059
C -2.722 0.990 -1.958
C 1.795 -1.112 -0.091
H 0.447 -2.273 1.051
H 0.349 1.104 -0.426
O 2.411 0.177 -0.183
H 1.724 -1.630 -1.041
C 0.564 -1.221 0.778
C 0.627 -0.394 2.023
SMILES: C=C[C@@H](S/C=C\C(N)=O)[C@@H]1CO1

23
C8H11NO2S
H -2.208 -3.075 2.749
C -1.170 1.846 -1.003
C 2.350 1.306 -1.209
C -1.535 2.159 -2.381
C 0.796 -1.132 0.943
H 2.358 0.522 -1.955
H -1.775 -1.990 1.473
H 1.780 -2.803 1.690
S -0.542 -0.019 0.805
C -0.216 -2.933 2.459
O -2.345 1.291 -1.580
C 1.245 1.595 -0.524
H 0.013 0.162 -1.530
H 1.255 2.376 0.229
H -1.356 2.589 -0.234
C 0.838 -2.274 1.646
H 3.271 1.846 -1.044
H -1.982 3.117 -2.611
C -0.051 0.881 -0.713
H 1.694 -0.803 0.435
N -1.506 -2.543 2.268
O 0.090 -3.787 3.274
H -1.004 1.670 -3.188
SMILES: C=C[C@@H](S/C=C\C(N)=O)[C@H]1CO1

19
C5H4F3N5O2
O 2.518 0.240 1.939
H -2.295 -1.476 -0.686
H -0.027 1.449 -1.316
C -0.679 -0.356 -0.287
H -2.269 2.337 -3.892
H -3.288 -0.409 -2.455
C 2.843 -0.605 2.961
C -2.380 0.031 -2.058
N 1.235 0.920 0.231
N 0.652 -1.036 1.448
N -0.423 -1.220 0.687
C 0.172 0.744 -0.525
C 1.406 0.007 1.183
N -1.885 1.101 -2.547
F 3.078 -1.838 2.543
F 3.952 -0.124 3.492
F 1.912 -0.644 3.900
O -2.702 1.529 -3.613
N -1.819 -0.650 -1.006
SMILES: O/N=C/Nc1cnc(OC(F)(F)F)nn1

21
C8H11NO
H -0.439 -1.395 -1.400
C 2.301 -0.137 0.342
N -0.768 1.830 2.616
C 1.526 -1.009 -0.638
C -0.396 0.719 -1.074
H 1.636 -2.056 -0.355
C -0.671 -0.958 0.627
C 0.035 -0.700 -0.697
H 1.893 -0.215 1.350
H -2.187 1.850 -0.467
H -2.657 -0.284 1.212
H 0.239 1.454 -0.578
H -2.509 0.253 -1.149
C -1.729 0.153 0.850
O -0.470 -1.868 1.383
H 2.288 0.913 0.053
H 3.342 -0.452 0.383
C -1.823 0.828 -0.526
C -1.213 1.080 1.856
H -0.345 0.900 -2.145
H 1.943 -0.905 -1.641
SMILES: CC[C@@H]1CC[C@H](C#N)C1=O